# Tautomeric equilibria (calculated, isolated molecules, 298.15 K, ±1.7 to 4 kJ/mol)

tautomer A: tautomer B, ΔH (A to B) (kJ/mol), ΔG (A to B) (kJ/mol)
- O=C(O)C1c2cccnc2CCC1C=Nc1ccc2[nH]ncc2c1: OC(O)=C1C(=CNc2ccc3[nH]ncc3c2)CCc2ncccc21, 75, 78
- O=C(O)C1c2cccnc2CCC1C=Nc1ccc2[nH]ncc2c1: OC(O)=C1c2cccnc2CCC1C=Nc1ccc2n[nH]cc2c1, 85, 88
- O=C(O)C1c2cccnc2CCC1C=Nc1ccc2[nH]ncc2c1: OC(O)=C1c2cccnc2CCC1C=Nc1ccc2[nH]ncc2c1, 67, 70
- O=C(O)C1c2cccnc2CCC1C=Nc1ccc2[nH]ncc2c1: O=C(O)C1C(=CNc2ccc3n[nH]cc3c2)CCc2ncccc21, 19, 19
- O=C(O)CCOc1cncc2c[nH]cc12: OC(O)=CCOc1c[nH]cc2cncc1-2, 139, 141
- O=C(O)CCOc1cncc2c[nH]cc12: OC(O)=CCOc1cncc2c[nH]cc12, 97, 98
- O=C(O)CCOc1cncc2c[nH]cc12: O=C(O)CCOc1c[nH]cc2cncc1-2, 44, 42
- O=C(O)CN(c1nn[nH]n1)c1nnns1: OC(O)=CN(c1nnn[nH]1)c1nnns1, 81, 84
- O=C(O)CN(c1nn[nH]n1)c1nnns1: O=C(O)CN(c1nnn[nH]1)c1nnns1, 5, 5
- O=C(O)CN(c1nn[nH]n1)c1nnns1: OC(O)=CN(c1nn[nH]n1)c1nnns1, 91, 94
- O=C(O)COc1nc(S(=O)(=O)c2ccccc2)nn1CO: O=S(=O)(c1ccccc1)c1nc(OC=C(O)O)n(CO)n1, 110, 107
- O=C(O)Cc1c[nH]nn1: O=C(O)Cc1cnn[nH]1, 1, 1
- O=C(O)Cc1c[nH]nn1: O=C(O)C=C1C=NNN1, 84, 88
- O=C(O)Cc1c[nH]nn1: OC(O)=Cc1cn[nH]n1, 49, 52
- O=C(O)Cc1c[nH]nn1: OC(O)=Cc1c[nH]nn1, 57, 61
- O=C(O)Cc1cnn[nH]1: OC(O)=Cc1cn[nH]n1, 48, 51
- O=C(O)Cc1cnn[nH]1: O=C(O)C=C1C=NNN1, 84, 87
- O=C(O)Cc1cnn[nH]1: O=C(O)Cc1cn[nH]n1, -11, -12
- O=C(O)Cc1cnn[nH]1: OC(O)=Cc1c[nH]nn1, 56, 59